Calculated enthalpies of isomers of C10H13NO3 (isolated molecules, 298.15 K, ±0.03 eV)

isomer                      enthalpy above the lowest of these (eV)
CC(=O)O[C@@H](CO)Cc1ccncc1  0.000
NC[C@@H](O)C(=O)OCc1ccccc1  0.031
CC(=O)Nc1cccc(OCCO)c1       0.142
COCC(=O)Nc1cccc(CO)c1       0.406